## Bonds broken and formed, calculated (isolated molecules, 298.15 K, bond dissociation enthalpies in kJ/mol, from a machine-learned potential, ±2 kJ/mol)

CC(C)(C)c1cc(C(F)(F)F)on1 + N (ammonia) → Nc1cc(C(F)(F)F)on1 + CC(C)C (isobutane): ΔH 28.9 kJ/mol
  broken: C-C in CC(C)(C)c1cc(C(F)(F)F)on1 450.8, N-H in N (ammonia) 448.6
  formed: C-N in Nc1cc(C(F)(F)F)on1 465.6, C-H in CC(C)C (isobutane) 404.9

CC(C)(C)c1cc(Cc2ccccc2)no1 + Br (hydrogen bromide) → Brc1cc(Cc2ccccc2)no1 + CC(C)C (isobutane): ΔH 63.3 kJ/mol
  broken: C-C in CC(C)(C)c1cc(Cc2ccccc2)no1 456.0, Br-H in Br (hydrogen bromide) 364.7
  formed: C-Br in Brc1cc(Cc2ccccc2)no1 352.5, C-H in CC(C)C (isobutane) 404.9

CC(C)(C)c1cc(F)on1 + [H][H] (hydrogen) → CC(C)c1cc(F)on1 + C (methane): ΔH -48.1 kJ/mol
  broken: C-C in CC(C)(C)c1cc(F)on1 322.1, H-H in [H][H] (hydrogen) 435.4
  formed: C-H in CC(C)c1cc(F)on1 367.6, C-H in C (methane) 438.0

CC(C)(C)c1cc(O)no1 + CCl (chloromethane) → Cc1cc(O)no1 + CC(C)(C)Cl: ΔH -21.7 kJ/mol
  broken: C-C in CC(C)(C)c1cc(O)no1 457.3, C-Cl in CCl (chloromethane) 349.7
  formed: C-C in Cc1cc(O)no1 471.4, C-Cl in CC(C)(C)Cl 357.3

CC(C)(C)c1cc(S(C)(=O)=O)no1 + CCl (chloromethane) → C (methane) + CC(C)(C)c1cc(S(=O)(=O)CCl)no1: ΔH 8.5 kJ/mol
  broken: H-C in CC(C)(C)c1cc(S(C)(=O)=O)no1 439.9, C-Cl in CCl (chloromethane) 349.7
  formed: H-C in C (methane) 438.0, C-Cl in CC(C)(C)c1cc(S(=O)(=O)CCl)no1 343.1

CC(C)(C)c1cc(S(C)(=O)=O)on1 + CCl (chloromethane) → CC(C)(C)C (neopentane) + CS(=O)(=O)c1cc(Cl)no1: ΔH 33.1 kJ/mol
  broken: C-C in CC(C)(C)c1cc(S(C)(=O)=O)on1 450.7, C-Cl in CCl (chloromethane) 349.7
  formed: C-C in CC(C)(C)C (neopentane) 366.4, C-Cl in CS(=O)(=O)c1cc(Cl)no1 400.9